Calculated bonds broken and formed (gas phase, 298.15 K, bond dissociation enthalpies in kcal/mol, ±0.5 kcal/mol):

O=C(O)CCCCO + ClCl (chlorine) -> O=C(O)Cl + OCCCCCl
Broken: C-C in O=C(O)CCCCO 95.3, Cl-Cl in ClCl (chlorine) 57.8
Formed: C-Cl in O=C(O)Cl 84.1, C-Cl in OCCCCCl 85.6
ΔH = 153.1 - 169.7 = -16.6 kcal/mol

Clc1ccncn1 + [H][H] (hydrogen) -> Cl (hydrogen chloride) + c1cncnc1 (pyrimidine)
Broken: Cl-C in Clc1ccncn1 92.1, H-H in [H][H] (hydrogen) 104.1
Formed: Cl-H in Cl (hydrogen chloride) 103.0, C-H in c1cncnc1 (pyrimidine) 106.6
ΔH = 196.2 - 209.6 = -13.4 kcal/mol

O=Cc1ccc(O)cc1 + C (methane) -> CC=O (acetaldehyde) + Oc1ccccc1 (phenol)
Broken: C-C in O=Cc1ccc(O)cc1 101.1, C-H in C (methane) 104.7
Formed: C-C in CC=O (acetaldehyde) 84.4, C-H in Oc1ccccc1 (phenol) 113.7
ΔH = 205.8 - 198.1 = 7.7 kcal/mol